Calculated positions (Å), relaxed molecules. Atoms in the order of the SMILES, hydrogens last

atom x y z
C1 -1.285 0.701 -1.385
N2 -0.143 -0.143 -1.065
C3 0.335 -0.807 -2.267
C4 0.926 0.625 -0.452
C5 0.632 0.909 1.020
C6 0.410 -0.355 1.821
C7 -0.995 -0.860 1.659
O8 -1.979 -0.166 1.614
O9 -1.053 -2.203 1.640
N10 1.772 1.750 1.491
O11 2.366 1.312 2.445
H12 -1.680 1.160 -0.483
H13 -1.019 1.488 -2.105
H14 -2.073 0.087 -1.816
H15 1.159 -1.473 -2.019
H16 0.680 -0.093 -3.031
H17 -0.471 -1.400 -2.696
H18 1.842 0.032 -0.498
H19 1.118 1.571 -0.979
H20 -0.231 1.573 1.107
H21 0.554 -0.147 2.884
H22 1.119 -1.132 1.545
H23 -1.989 -2.430 1.571

Bonds of each atom but hydrogen, with their lengths:
C1: N2 1.456, H12 1.086, H13 1.099, H14 1.088
N2: C1 1.456, C3 1.454, C4 1.452
C3: N2 1.454, H15 1.088, H16 1.101, H17 1.089
C4: N2 1.452, C5 1.528, H18 1.092, H19 1.100
C5: C4 1.528, C6 1.513, N10 1.493, H20 1.092
C6: C5 1.513, C7 1.502, H21 1.093, H22 1.087
C7: C6 1.502, O8 1.205, O9 1.344
O8: C7 1.205
O9: C7 1.344, H23 0.966
N10: C5 1.493, O11 1.206
O11: N10 1.206

Double bonds: C7=O8, N10=O11

SMILES: CN(C)C[C@@H](CC(=O)O)N=O

atom x y z
C1 1.603 1.840 0.986
C2 1.231 0.702 0.843
C3 0.775 -0.651 0.682
C4 1.073 -1.377 -0.622
C5 -0.316 -0.956 -0.333
O6 -0.823 0.072 -1.102
C7 -1.836 0.785 -0.414
H8 1.939 2.839 1.106
H9 0.774 -1.249 1.582
H10 1.324 -2.424 -0.568
H11 1.592 -0.797 -1.370
H12 -1.040 -1.711 -0.040
H13 -1.449 1.214 0.511
H14 -2.682 0.132 -0.185
H15 -2.165 1.580 -1.075

Bonds of each atom but hydrogen, with their lengths:
C1: C2 1.206, H8 1.061
C2: C1 1.206, C3 1.437
C3: C2 1.437, C4 1.522, C5 1.521, H9 1.081
C4: C3 1.522, C5 1.480, H10 1.078, H11 1.079
C5: C3 1.521, C4 1.480, O6 1.380, H12 1.086
O6: C5 1.380, C7 1.417
C7: O6 1.417, H13 1.091, H14 1.093, H15 1.085

Triple bond: C1#C2

SMILES: C#C[C@@H]1C[C@@H]1OC